Enthalpies of isomers, calculated (isolated molecules, 298.15 K)

**C9H13F3O3 (±0.2 kcal/mol)**

isomer                          ΔH relative to the lowest isomer listed (kcal/mol)
C=C[C@@H](OC/C=C\CCO)OC(F)(F)F  1.0
C=C[C@@H](OC/C=C/CCO)OC(F)(F)F  0.0

**C17H18N4OS (±1 kcal/mol)**

isomer                                         ΔH relative to the lowest isomer listed (kcal/mol)
C=Cc1n[nH]cc1[C@@H](C)N(/C=N/O)Cc1cccc2cscc12  60.9
CN(c1c[nH]c2c(Oc3ccnnc3)cccc12)[C@@H]1CCCS1    34.8
N#C[C@@]1(/N=C/c2ccccc2)CCC[C@H](CNc2cocn2)S1  22.3
c1cnc(OC[C@@H]2CCc3c(ccc4[nH]ccc34)CSC2)nn1    20.8
O=C(Nc1ccccc1)Nc1ccccc1/N=N/[C@@H]1CCCS1       0.7
CSc1ccc(C(C)=O)c2c(N(C)CN)cc3ncncc3c12         0.0